Calculated electron affinities of radicals (gas phase, 298.15 K, ±0.02 eV)

radical,anion,electron affinity (eV)
C=Cc1cccc(N[CH]C#N)c1,C=Cc1cccc(N[CH-]C#N)c1,1.467
NC[C](C=O)C[SiH3],NC[C-](C=O)C[SiH3],1.884
O=C(O)[CH]c1ccc(S)o1,O=C(O)[CH-]c1ccc(S)o1,1.997
C=Cc1cccc([N]CC#N)c1,C=Cc1cccc([N-]CC#N)c1,2.314
O=C([CH]Cl)OO,O=C([CH-]Cl)OO,2.434
O=C(O)Cc1ccc([S])o1,O=C(O)Cc1ccc([S-])o1,2.561
C[N]c1nc([Si](C)(C)COC)cc2cc(C(=O)O)ccc12,C[N-]c1nc([Si](C)(C)COC)cc2cc(C(=O)O)ccc12,2.574
[O]OC(=O)CCl,O=C(CCl)O[O-],2.881
[O]C(=O)Cc1ccc(S)o1,O=C([O-])Cc1ccc(S)o1,3.689
CNc1nc([Si](C)(C)COC)cc2cc(C([O])=O)ccc12,CNc1nc([Si](C)(C)COC)cc2cc(C(=O)[O-])ccc12,3.865